**Geometry (calculated, gas phase, Å, at the energy minimum)**

33
C11H17N3O2
H 2.781 3.040 -1.149
H -2.452 1.810 -0.394
C 0.258 -4.424 1.484
H -2.023 -2.564 2.478
H -1.381 -3.593 0.305
N 1.410 1.035 -1.994
H 0.622 -2.612 -0.804
H 1.067 -1.824 0.721
C -1.327 3.323 -1.302
H -1.973 3.236 -2.180
H 0.275 -5.353 0.919
C -0.541 -3.236 0.902
H -1.497 -5.007 2.652
C 0.231 -2.208 0.131
C -0.130 -0.056 -0.741
O -0.671 -1.122 -0.157
C -0.637 -4.345 2.741
H 0.269 3.678 -2.768
C -0.999 -2.899 2.337
H 0.912 3.733 0.212
H -1.572 4.244 -0.776
H 2.677 4.402 -2.023
N -1.504 2.156 -0.394
C 0.158 3.299 -1.752
O 1.032 -0.209 -1.428
C 1.073 4.091 -0.806
H -0.321 -2.177 2.795
H -0.168 -4.502 3.708
C 0.438 1.833 -1.639
C -0.551 1.226 -0.852
H 1.282 -4.126 1.712
N 2.491 4.011 -1.109
H 0.771 5.140 -0.827
SMILES: NC[C@@H]1CNc2c1noc2OCC1CCC1

32
C9H19N3O
C 0.892 0.084 2.031
H -0.817 1.785 1.308
C -0.990 0.830 0.800
C 1.938 -1.990 1.073
C 1.958 -0.460 1.097
C -1.657 0.733 -1.563
H -0.030 1.916 -0.813
H -2.648 -0.501 0.633
C 0.661 -0.083 -0.972
H 2.920 -0.155 1.529
O -0.428 -0.197 1.597
H 0.269 -1.098 -0.833
C -2.490 0.580 0.658
H 2.658 -0.230 -0.757
H -2.837 2.279 -0.640
H -2.236 1.202 -3.467
H 1.997 -2.356 2.105
H 3.907 -2.402 0.692
N 1.892 0.160 -0.222
H -1.780 -0.337 -1.762
H 1.003 -0.384 3.010
H -3.800 0.868 -1.087
H 1.024 1.164 2.145
H 0.891 0.027 -2.032
C -2.834 1.186 -0.696
N -1.456 1.383 -2.849
C -0.436 0.914 -0.648
H -1.406 2.387 -2.724
H 2.890 -3.464 0.009
H 0.989 -2.339 0.668
H -3.061 0.982 1.493
N 3.017 -2.484 0.218
SMILES: NC[C@@H]1CO[C@@H]2CC[C@@H](N)[C@@H]2CN1

32
C9H19N3O
H 0.733 1.270 0.681
H -1.283 0.055 3.052
C 0.902 -0.015 -1.822
H 2.167 -2.052 2.098
H 2.095 -1.031 3.531
H 3.218 -0.132 1.140
H 1.419 0.432 -2.673
H -2.353 -0.054 -1.292
H -0.347 1.444 -3.673
C 0.267 -1.088 2.333
C 2.268 0.069 1.629
C 1.178 0.278 0.564
H -1.077 -0.166 -3.635
N -2.403 1.328 -3.067
C 0.103 -0.785 0.842
H 2.378 0.967 2.233
H -2.388 2.309 -2.818
C -1.041 0.799 -3.126
H -2.030 -1.066 0.794
H 0.374 -1.694 0.295
O 1.776 0.189 -0.721
H -1.501 0.624 0.861
C 1.784 -1.108 2.488
N -1.413 -0.336 -1.037
H -0.180 -2.056 2.584
C -1.289 -0.359 0.413
H -0.072 -0.146 4.113
H 0.785 -1.086 -2.016
H -0.442 1.557 -1.218
N -0.276 0.013 3.135
C -0.501 0.575 -1.717
H -2.852 1.262 -3.969
SMILES: NC[C@@H]1CO[C@@H]2CC[C@@H](N)[C@H]2CN1

32
C9H19N3O
H 0.159 -0.879 -0.845
H 1.353 -1.598 1.757
C 0.370 -1.298 2.115
H -1.065 -2.962 2.254
H 0.226 2.433 0.798
H -1.749 0.904 0.681
C 2.068 0.977 -1.741
H -0.420 0.960 -2.441
H 0.397 -1.325 3.203
H -3.620 -1.079 0.199
N -2.881 -1.753 0.357
C -1.124 0.009 0.653
C 0.877 1.711 -1.124
H -1.508 -0.645 -1.342
N -0.412 1.105 -1.438
O 1.255 0.647 1.029
H 2.565 0.277 -3.604
C -0.752 -2.185 1.557
C 1.073 1.890 0.372
C -1.868 -1.196 1.245
H -0.450 -2.673 0.630
H 2.101 -0.043 -1.360
H 2.097 1.830 -3.601
H -2.294 -0.862 2.203
H -3.314 -2.557 0.792
N 1.906 0.923 -3.194
C 0.074 0.131 1.617
H -0.205 0.779 2.457
C -0.688 -0.183 -0.797
H 2.994 1.469 -1.422
H 1.978 2.474 0.546
H 0.856 2.720 -1.555
SMILES: NC[C@@H]1CO[C@@H]2CC[C@H](N)[C@@H]2CN1

25
C6H15N3O
H -1.687 1.072 1.485
H 1.098 2.316 -0.382
H -0.548 -0.403 2.979
H 1.760 -0.062 -0.738
H 2.074 -2.833 0.968
C 0.735 -0.378 -0.524
H -1.803 -0.254 0.351
C -0.079 -0.277 -1.807
C 0.181 0.594 0.539
C -0.211 1.169 -2.253
H 0.774 1.559 -2.542
C 0.095 1.977 -0.093
N -0.993 -0.833 2.177
H -1.896 -1.155 2.500
H -1.077 -0.697 -1.654
H 0.904 0.650 1.359
H -0.324 2.701 0.605
H -0.119 -2.101 0.086
N 1.643 -1.921 1.027
H 0.404 -0.868 -2.585
O -0.751 1.985 -1.229
H 1.049 -1.904 1.850
H -0.879 1.263 -3.105
N 0.818 -1.777 -0.136
C -1.168 0.177 1.124
SMILES: NC[C@@H]1COCC[C@@H]1NN

25
C6H15N3O
C -0.013 1.848 -0.254
H -0.427 2.564 -2.253
H -0.906 -3.833 0.611
H 0.899 1.393 -2.156
C -0.577 -0.571 -0.013
H 0.329 -0.902 -1.942
N 0.330 0.705 1.879
O -1.021 0.648 -2.095
C -0.090 1.657 -1.756
H -1.401 -1.305 -1.870
H 2.195 1.484 1.832
C 0.372 0.543 0.429
H 0.889 -2.126 0.173
H -0.136 -1.940 1.591
N -1.080 -2.985 0.090
H 0.713 2.630 -0.026
H 0.455 -0.189 2.330
H 1.393 0.272 0.098
H -0.954 -3.220 -0.885
C -0.648 -0.594 -1.538
N 1.355 1.546 2.404
H 1.027 2.500 2.353
C -0.143 -1.940 0.502
H -1.575 -0.350 0.373
H -0.986 2.166 0.125
SMILES: NC[C@@H]1COCC[C@H]1NN